**Conformers, calculated (isolated molecules, atoms numbered as in the SMILES, hydrogens last, ±0.1 kcal/mol)**

**C(#Cc1ccncc1)CCc1ccccc1**

conformer: shape | relative energy (kcal/mol)
- 1: C1-C9-C10-C11 -59°; C9-C10-C11-C12 -81° | 0.00
- 2: C1-C9-C10-C11 61°; C9-C10-C11-C12 85° | 0.01
- 3: C1-C9-C10-C11 -62°; C9-C10-C11-C12 93° | 0.31
- 4: C1-C9-C10-C11 -180°; C9-C10-C11-C12 89° | 0.51

**N#CC(=O)[C@@H]1CO1**

- 1: C2-C3-C5-C6 37° | 0.00
- 2: C2-C3-C5-C6 -134° | 1.94

**Cc1cccc(N(C)C)c1CCO**

- 1: C5-C6-N7-C8 95°; C6-C10-C11-C12 -82°; C10-C11-C12-O13 69°; C11-C12-O13-H30 -4° | 0.00
- 2: C5-C6-N7-C8 -96°; C6-C10-C11-C12 78°; C10-C11-C12-O13 59°; C11-C12-O13-H30 -63° | 1.61
- 3: C5-C6-N7-C8 32°; C6-C10-C11-C12 84°; C10-C11-C12-O13 179°; C11-C12-O13-H30 65° | 2.40
- 4: C5-C6-N7-C8 94°; C6-C10-C11-C12 -78°; C10-C11-C12-O13 -67°; C11-C12-O13-H30 168° | 2.89

**FC(F)[C@H]1[C@H](Cl)COC[C@@H]1F**

- 1: F1-C2-C4-C5 177°; C2 on C4 equatorial; Cl6 on C5 equatorial; F11 on C10 equatorial | 0.00
- 2: F1-C2-C4-C5 87°; C2 on C4 equatorial; Cl6 on C5 equatorial; F11 on C10 equatorial | 3.41
- 3: F1-C2-C4-C5 55°; C2 on C4 axial; Cl6 on C5 axial; F11 on C10 axial | 3.46
- 4: F1-C2-C4-C5 65° | 4.05
- 5: F1-C2-C4-C5 -174° | 4.32